# Deprotonation enthalpies (computed, isolated molecules, 298.15 K, machine-learned potential, ±0.02 eV)

## O=C(NCO)OCC(F)(F)F

ion formed	atom	deprotonation enthalpy (eV)
O=C([N-]CO)OCC(F)(F)F	N	14.981
O=C(NC[O-])OCC(F)(F)F	O	15.542

## CCCNc1cccc(SC)c1

ion formed	atom	deprotonation enthalpy (eV)
CCC[N-]c1cccc(SC)c1	N	15.585

## C[Si](C)(C)C(CO)CCc1ccccc1

ion formed	atom	deprotonation enthalpy (eV)
C[Si](C)(C)C(C[O-])CCc1ccccc1	O	15.885